Bonds broken and formed (computed, isolated molecules, 298.15 K, bond dissociation enthalpies in kcal/mol, from a machine-learned potential, ±0.6 kcal/mol)

SC=Cc1cccs1 + Br → Brc1cccs1 + C=CS
Broken: C-C in SC=Cc1cccs1 122.3, Br-H in Br 87.2
Formed: C-Br in Brc1cccs1 83.7, C-H in C=CS 111.3
ΔH = 209.5 - 195.0 = 14.5 kcal/mol

CC(=O)NC1CCC(Cc2ccccc2)CC1 + ClCl → ClCc1ccccc1 + CC(=O)NC1CCC(Cl)CC1
Broken: C-C in CC(=O)NC1CCC(Cc2ccccc2)CC1 77.7, Cl-Cl in ClCl 57.8
Formed: C-Cl in ClCc1ccccc1 71.6, C-Cl in CC(=O)NC1CCC(Cl)CC1 86.2
ΔH = 135.5 - 157.8 = -22.3 kcal/mol